Effects of one substituent, calculated (isolated molecules, 298.15 K, machine-learned potential, ±0.02 eV)

**Bond dissociation enthalpy**

substituent: molecule | product | bond dissociation enthalpy (eV)
trifluoromethoxy: COC(CO)COC(F)(F)F | COC([CH]OC(F)(F)F)CO + [H] | 4.281
cyclobutyl: COC(CO)CC1CCC1 | COC([CH]C1CCC1)CO + [H] | 4.227
acetyl: COC(CO)CC(C)=O | COC([CH]C(C)=O)CO + [H] | 4.021
cyanomethyl: COC(CO)CCC#N | COC([CH]CC#N)CO + [H] | 4.319
H: COC(C)CO | [CH2]C(CO)OC + [H] | 4.415
4-methoxyphenyl: COc1ccc(CC(CO)OC)cc1 | COc1ccc([CH]C(CO)OC)cc1 + [H] | 3.793
difluoromethyl: COC(CO)CC(F)F | COC([CH]C(F)F)CO + [H] | 4.459
methylthio: COC(CO)CSC | COC([CH]SC)CO + [H] | 3.933
hydroxy: COC(CO)CO | COC([CH]O)CO + [H] | 4.006

tert-butyl: CN(CC(N)=O)C(=O)CC(C)(C)C | C[N]C(=O)CC(C)(C)C + [CH2]C(N)=O | 3.827
methyl: CCC(=O)N(C)CC(N)=O | CCC(=O)[N]C + [CH2]C(N)=O | 3.831
hydroxymethyl: CN(CC(N)=O)C(=O)CCO | C[N]C(=O)CCO + [CH2]C(N)=O | 3.863
trifluoromethyl: CN(CC(N)=O)C(=O)CC(F)(F)F | C[N]C(=O)CC(F)(F)F + [CH2]C(N)=O | 3.818
benzyl: CN(CC(N)=O)C(=O)CCc1ccccc1 | C[N]C(=O)CCc1ccccc1 + [CH2]C(N)=O | 3.831
methoxy: COCC(=O)N(C)CC(N)=O | C[N]C(=O)COC + [CH2]C(N)=O | 3.861
fluoro: CN(CC(N)=O)C(=O)CF | C[N]C(=O)CF + [CH2]C(N)=O | 3.859
formyl: CN(CC(N)=O)C(=O)CC=O | C[N]C(=O)CC=O + [CH2]C(N)=O | 3.865
cyano: CN(CC(N)=O)C(=O)CC#N | C[N]C(=O)CC#N + [CH2]C(N)=O | 3.844
methoxycarbonyl: COC(=O)CC(=O)N(C)CC(N)=O | C[N]C(=O)CC(=O)OC + [CH2]C(N)=O | 3.919
aminomethyl: CN(CC(N)=O)C(=O)CCN | C[N]C(=O)CCN + [CH2]C(N)=O | 3.862
isopropyl: CC(C)CC(=O)N(C)CC(N)=O | C[N]C(=O)CC(C)C + [CH2]C(N)=O | 3.842
ethynyl: C#CCC(=O)N(C)CC(N)=O | C#CCC(=O)[N]C + [CH2]C(N)=O | 3.843
H: CC(=O)N(C)CC(N)=O | C[N]C(C)=O + [CH2]C(N)=O | 3.838
methylthio: CSCC(=O)N(C)CC(N)=O | C[N]C(=O)CSC + [CH2]C(N)=O | 3.819
carboxy: CN(CC(N)=O)C(=O)CC(=O)O | C[N]C(=O)CC(=O)O + [CH2]C(N)=O | 3.842
ethyl: CCCC(=O)N(C)CC(N)=O | CCCC(=O)[N]C + [CH2]C(N)=O | 3.842
phenyl: CN(CC(N)=O)C(=O)Cc1ccccc1 | C[N]C(=O)Cc1ccccc1 + [CH2]C(N)=O | 3.833
nitro: CN(CC(N)=O)C(=O)C[N+](=O)[O-] | C[N]C(=O)C[N+](=O)[O-] + [CH2]C(N)=O | 3.851
bromo: CN(CC(N)=O)C(=O)CBr | C[N]C(=O)CBr + [CH2]C(N)=O | 3.828
acetamido: CC(=O)NCC(=O)N(C)CC(N)=O | C[N]C(=O)CNC(C)=O + [CH2]C(N)=O | 3.879
methylsulfonyl: CN(CC(N)=O)C(=O)CS(C)(=O)=O | C[N]C(=O)CS(C)(=O)=O + [CH2]C(N)=O | 3.917
dimethylamino: CN(C)CC(=O)N(C)CC(N)=O | C[N]C(=O)CN(C)C + [CH2]C(N)=O | 3.880
amino: CN(CC(N)=O)C(=O)CN | C[N]C(=O)CN + [CH2]C(N)=O | 3.818
cyclopropyl: CN(CC(N)=O)C(=O)CC1CC1 | C[N]C(=O)CC1CC1 + [CH2]C(N)=O | 3.827
carbamoyl: CN(CC(N)=O)C(=O)CC(N)=O | C[N]C(=O)CC(N)=O + [CH2]C(N)=O | 3.858
chloro: CN(CC(N)=O)C(=O)CCl | C[N]C(=O)CCl + [CH2]C(N)=O | 3.830
mercapto: CN(CC(N)=O)C(=O)CS | C[N]C(=O)CS + [CH2]C(N)=O | 3.827
hydroxy: CN(CC(N)=O)C(=O)CO | C[N]C(=O)CO + [CH2]C(N)=O | 3.877
acetoxy: CC(=O)OCC(=O)N(C)CC(N)=O | C[N]C(=O)COC(C)=O + [CH2]C(N)=O | 3.838
acetyl: CC(=O)CC(=O)N(C)CC(N)=O | C[N]C(=O)CC(C)=O + [CH2]C(N)=O | 3.906
vinyl: C=CCC(=O)N(C)CC(N)=O | C=CCC(=O)[N]C + [CH2]C(N)=O | 3.869

**Deprotonation enthalpy**

substituent: molecule | product | deprotonation enthalpy (eV)
4-pyridyl: CC#CNC(=O)Nc1ccncc1 | CC#CNC(=O)[N-]c1ccncc1 | 14.643
methoxy: CC#CNC(=O)NOC | CC#CNC(=O)[N-]OC | 15.091
H: CC#CNC(N)=O | CC#CNC([NH-])=O | 15.517
cyclobutyl: CC#CNC(=O)NC1CCC1 | CC#CNC(=O)[N-]C1CCC1 | 15.409
propargyl: C#CCNC(=O)NC#CC | C#CC[N-]C(=O)NC#CC | 15.241
nitro: CC#CNC(=O)N[N+](=O)[O-] | CC#CNC(=O)[N-][N+](=O)[O-] | 14.020